## Bond lengths and angles, computed (isolated molecules, atoms numbered as in the SMILES, hydrogens last)

### C=C[C@@H](O)C[C@H](C=C)[S@](C)=O

{"bond": "C1=C2", "length_angstrom": 1.332}
{"bond": "C2-C3", "length_angstrom": 1.496}
{"bond": "C3-O4", "length_angstrom": 1.430}
{"bond": "C3-C5", "length_angstrom": 1.519}
{"bond": "C5-C6", "length_angstrom": 1.529}
{"bond": "C6-C7", "length_angstrom": 1.490}
{"bond": "C7=C8", "length_angstrom": 1.333}
{"bond": "C6-S9", "length_angstrom": 1.831}
{"bond": "S9-C10", "length_angstrom": 1.794}
{"bond": "S9=O11", "length_angstrom": 1.485}
{"bond": "C1-H12", "length_angstrom": 1.082}
{"bond": "C1-H13", "length_angstrom": 1.080}
{"bond": "C2-H14", "length_angstrom": 1.085}
{"bond": "C3-H15", "length_angstrom": 1.095}
{"bond": "O4-H16", "length_angstrom": 0.959}
{"bond": "C5-H17", "length_angstrom": 1.093}
{"bond": "C5-H18", "length_angstrom": 1.091}
{"bond": "C6-H19", "length_angstrom": 1.092}
{"bond": "C7-H20", "length_angstrom": 1.084}
{"bond": "C8-H21", "length_angstrom": 1.081}
{"bond": "C8-H22", "length_angstrom": 1.082}
{"bond": "C10-H23", "length_angstrom": 1.089}
{"bond": "C10-H24", "length_angstrom": 1.087}
{"bond": "C10-H25", "length_angstrom": 1.087}

{"angle": "C1-C2-C3", "value_degrees": 123.5}
{"angle": "C2-C3-O4", "value_degrees": 110.6}
{"angle": "C2-C3-C5", "value_degrees": 111.5}
{"angle": "O4-C3-C5", "value_degrees": 106.2}
{"angle": "C3-C5-C6", "value_degrees": 112.1}
{"angle": "C5-C6-C7", "value_degrees": 112.6}
{"angle": "C5-C6-S9", "value_degrees": 105.9}
{"angle": "C7-C6-S9", "value_degrees": 110.9}
{"angle": "C6-C7-C8", "value_degrees": 123.8}
{"angle": "C6-S9-C10", "value_degrees": 97.8}
{"angle": "C6-S9-O11", "value_degrees": 106.8}
{"angle": "C10-S9-O11", "value_degrees": 106.8}

### NS(=O)(=O)c1[nH]nc(/N=N/c2nnsn2)c1OCO

{"bond": "N1-S2", "length_angstrom": 1.621}
{"bond": "S2=O3", "length_angstrom": 1.426}
{"bond": "S2=O4", "length_angstrom": 1.418}
{"bond": "S2-C5", "length_angstrom": 1.744}
{"bond": "C5:N6", "length_angstrom": 1.357}
{"bond": "N6:N7", "length_angstrom": 1.317}
{"bond": "N7:C8", "length_angstrom": 1.345}
{"bond": "C8-N9", "length_angstrom": 1.388}
{"bond": "N9=N10", "length_angstrom": 1.255}
{"bond": "N10-C11", "length_angstrom": 1.409}
{"bond": "C11:N12", "length_angstrom": 1.366}
{"bond": "N12:N13", "length_angstrom": 1.291}
{"bond": "N13:S14", "length_angstrom": 1.661}
{"bond": "S14:N15", "length_angstrom": 1.610}
{"bond": "C8:C16", "length_angstrom": 1.420}
{"bond": "C16-O17", "length_angstrom": 1.338}
{"bond": "O17-C18", "length_angstrom": 1.442}
{"bond": "C18-O19", "length_angstrom": 1.372}
{"bond": "C16:C5", "length_angstrom": 1.383}
{"bond": "N15:C11", "length_angstrom": 1.321}
{"bond": "N1-H20", "length_angstrom": 1.011}
{"bond": "N1-H21", "length_angstrom": 1.009}
{"bond": "N6-H22", "length_angstrom": 1.008}
{"bond": "C18-H23", "length_angstrom": 1.092}
{"bond": "C18-H24", "length_angstrom": 1.084}
{"bond": "O19-H25", "length_angstrom": 0.968}

{"angle": "N1-S2-O3", "value_degrees": 107.7}
{"angle": "N1-S2-O4", "value_degrees": 106.5}
{"angle": "N1-S2-C5", "value_degrees": 106.3}
{"angle": "O3-S2-O4", "value_degrees": 122.8}
{"angle": "O3-S2-C5", "value_degrees": 104.2}
{"angle": "O4-S2-C5", "value_degrees": 108.3}
{"angle": "S2-C5-N6", "value_degrees": 121.9}
{"angle": "S2-C5-C16", "value_degrees": 131.8}
{"angle": "N6-C5-C16", "value_degrees": 106.3}
{"angle": "C5-N6-N7", "value_degrees": 114.1}
{"angle": "N6-N7-C8", "value_degrees": 104.4}
{"angle": "N7-C8-N9", "value_degrees": 124.6}
{"angle": "N7-C8-C16", "value_degrees": 111.4}
{"angle": "N9-C8-C16", "value_degrees": 123.9}

### NS(=O)(=O)c1[nH]nc(/N=N\c2nnsn2)c1OCO

{"bond": "N1-S2", "length_angstrom": 1.610}
{"bond": "S2=O3", "length_angstrom": 1.428}
{"bond": "S2=O4", "length_angstrom": 1.423}
{"bond": "S2-C5", "length_angstrom": 1.750}
{"bond": "C5:N6", "length_angstrom": 1.356}
{"bond": "N6:N7", "length_angstrom": 1.327}
{"bond": "N7:C8", "length_angstrom": 1.334}
{"bond": "C8-N9", "length_angstrom": 1.413}
{"bond": "N9=N10", "length_angstrom": 1.247}
{"bond": "N10-C11", "length_angstrom": 1.426}
{"bond": "C11:N12", "length_angstrom": 1.365}
{"bond": "N12:N13", "length_angstrom": 1.293}
{"bond": "N13:S14", "length_angstrom": 1.655}
{"bond": "S14:N15", "length_angstrom": 1.619}
{"bond": "C8:C16", "length_angstrom": 1.413}
{"bond": "C16-O17", "length_angstrom": 1.349}
{"bond": "O17-C18", "length_angstrom": 1.431}
{"bond": "C18-O19", "length_angstrom": 1.388}
{"bond": "C16:C5", "length_angstrom": 1.385}
{"bond": "N15:C11", "length_angstrom": 1.313}
{"bond": "N1-H20", "length_angstrom": 1.009}
{"bond": "N1-H21", "length_angstrom": 1.016}
{"bond": "N6-H22", "length_angstrom": 1.007}
{"bond": "C18-H23", "length_angstrom": 1.091}
{"bond": "C18-H24", "length_angstrom": 1.084}
{"bond": "O19-H25", "length_angstrom": 0.966}

{"angle": "N1-S2-O3", "value_degrees": 106.6}
{"angle": "N1-S2-O4", "value_degrees": 109.1}
{"angle": "N1-S2-C5", "value_degrees": 106.6}
{"angle": "O3-S2-O4", "value_degrees": 121.3}
{"angle": "O3-S2-C5", "value_degrees": 107.4}
{"angle": "O4-S2-C5", "value_degrees": 105.0}
{"angle": "S2-C5-N6", "value_degrees": 120.0}
{"angle": "S2-C5-C16", "value_degrees": 133.7}
{"angle": "N6-C5-C16", "value_degrees": 106.2}
{"angle": "C5-N6-N7", "value_degrees": 113.5}
{"angle": "N6-N7-C8", "value_degrees": 104.6}
{"angle": "N7-C8-N9", "value_degrees": 124.5}
{"angle": "N7-C8-C16", "value_degrees": 111.7}
{"angle": "N9-C8-C16", "value_degrees": 123.4}

### CN[C@@H]1CC[C@@H]2[C@H](C=O)[C@@H](F)C[C@@]2(C(F)(F)F)[C@H]1SCF

{"bond": "C1-N2", "length_angstrom": 1.457}
{"bond": "N2-C3", "length_angstrom": 1.457}
{"bond": "C3-C4", "length_angstrom": 1.529}
{"bond": "C4-C5", "length_angstrom": 1.542}
{"bond": "C5-C6", "length_angstrom": 1.519}
{"bond": "C6-C7", "length_angstrom": 1.542}
{"bond": "C7-C8", "length_angstrom": 1.516}
{"bond": "C8=O9", "length_angstrom": 1.205}
{"bond": "C7-C10", "length_angstrom": 1.535}
{"bond": "C10-F11", "length_angstrom": 1.393}
{"bond": "C10-C12", "length_angstrom": 1.530}
{"bond": "C12-C13", "length_angstrom": 1.539}
{"bond": "C13-C14", "length_angstrom": 1.526}
{"bond": "C14-F15", "length_angstrom": 1.336}
{"bond": "C14-F16", "length_angstrom": 1.340}
{"bond": "C14-F17", "length_angstrom": 1.346}
{"bond": "C13-C18", "length_angstrom": 1.565}
{"bond": "C18-S19", "length_angstrom": 1.822}
{"bond": "S19-C20", "length_angstrom": 1.783}
{"bond": "C20-F21", "length_angstrom": 1.383}
{"bond": "C18-C3", "length_angstrom": 1.545}
{"bond": "C13-C6", "length_angstrom": 1.544}
{"bond": "C1-H22", "length_angstrom": 1.087}
{"bond": "C1-H23", "length_angstrom": 1.088}
{"bond": "C1-H24", "length_angstrom": 1.098}
{"bond": "N2-H25", "length_angstrom": 1.012}
{"bond": "C3-H26", "length_angstrom": 1.104}
{"bond": "C4-H27", "length_angstrom": 1.089}
{"bond": "C4-H28", "length_angstrom": 1.089}
{"bond": "C5-H29", "length_angstrom": 1.086}
{"bond": "C5-H30", "length_angstrom": 1.090}
{"bond": "C6-H31", "length_angstrom": 1.094}
{"bond": "C7-H32", "length_angstrom": 1.093}
{"bond": "C8-H33", "length_angstrom": 1.105}
{"bond": "C10-H34", "length_angstrom": 1.089}
{"bond": "C12-H35", "length_angstrom": 1.088}
{"bond": "C12-H36", "length_angstrom": 1.086}
{"bond": "C18-H37", "length_angstrom": 1.091}
{"bond": "C20-H38", "length_angstrom": 1.088}
{"bond": "C20-H39", "length_angstrom": 1.088}

{"angle": "C1-N2-C3", "value_degrees": 113.7}
{"angle": "N2-C3-C4", "value_degrees": 109.7}
{"angle": "N2-C3-C18", "value_degrees": 107.9}
{"angle": "C4-C3-C18", "value_degrees": 111.0}
{"angle": "C3-C4-C5", "value_degrees": 113.9}
{"angle": "C4-C5-C6", "value_degrees": 110.0}
{"angle": "C5-C6-C7", "value_degrees": 120.9}
{"angle": "C5-C6-C13", "value_degrees": 115.1}
{"angle": "C7-C6-C13", "value_degrees": 106.1}
{"angle": "C6-C7-C8", "value_degrees": 117.3}
{"angle": "C6-C7-C10", "value_degrees": 104.3}
{"angle": "C8-C7-C10", "value_degrees": 113.3}
{"angle": "C7-C8-O9", "value_degrees": 123.6}
{"angle": "C7-C10-F11", "value_degrees": 110.2}